Calculated positions (Å), molecules relaxed and distorted. Atoms in the order of the SMILES, hydrogens last

## CC#CCC(=O)OCC(C)C

Relaxed:
C1: at (2.776, -2.901, 0.010)
C2: at (1.325, -2.757, -0.056)
C3: at (0.126, -2.639, -0.114)
C4: at (-1.323, -2.457, -0.158)
C5: at (-1.699, -1.018, 0.130)
O6: at (-2.332, -0.655, 1.088)
O7: at (-1.233, -0.207, -0.827)
C8: at (-1.422, 1.200, -0.600)
C9: at (-0.375, 1.763, 0.345)
C10: at (1.031, 1.508, -0.179)
C11: at (-0.639, 3.251, 0.535)
H12: at (3.122, -3.645, -0.704)
H13: at (3.264, -1.955, -0.221)
H14: at (3.088, -3.210, 1.005)
H15: at (-1.815, -3.080, 0.586)
H16: at (-1.703, -2.723, -1.145)
H17: at (-2.426, 1.368, -0.215)
H18: at (-1.328, 1.651, -1.588)
H19: at (-0.496, 1.260, 1.307)
H20: at (1.209, 0.445, -0.333)
H21: at (1.183, 2.019, -1.132)
H22: at (1.776, 1.883, 0.524)
H23: at (0.082, 3.684, 1.226)
H24: at (-1.638, 3.432, 0.930)
H25: at (-0.548, 3.782, -0.415)

4.324 eV higher:
C1: at (2.681, -2.855, -0.028)
C2: at (1.239, -2.825, -0.130)
C3: at (0.122, -2.681, -0.141)
C4: at (-1.278, -2.442, -0.262)
C5: at (-1.869, -1.002, 0.124)
O6: at (-2.352, -0.774, 1.209)
O7: at (-1.133, -0.329, -0.727)
C8: at (-1.460, 1.306, -0.630)
C9: at (-0.283, 1.793, 0.399)
C10: at (1.072, 1.354, -0.202)
C11: at (-0.622, 3.193, 0.574)
H12: at (3.217, -3.597, -0.713)
H13: at (3.381, -1.956, -0.218)
H14: at (3.066, -3.241, 1.034)
H15: at (-1.786, -3.038, 0.666)
H16: at (-1.618, -2.783, -1.221)
H17: at (-2.415, 1.471, -0.210)
H18: at (-1.301, 1.678, -1.558)
H19: at (-0.457, 1.284, 1.275)
H20: at (1.283, 0.445, -0.319)
H21: at (1.116, 1.900, -1.139)
H22: at (1.827, 1.797, 0.615)
H23: at (0.128, 3.639, 1.271)
H24: at (-1.586, 3.533, 1.032)
H25: at (-0.630, 3.849, -0.414)

## Fc1ccc(COC[C@H]2CO2)cc1

1.179 eV higher:
F1: at (-4.343, -1.148, 0.760)
C2: at (-3.202, -0.725, 0.232)
C3: at (-2.200, -1.581, -0.038)
C4: at (-0.993, -1.181, -0.539)
C5: at (-0.892, 0.118, -0.932)
C6: at (0.521, 0.644, -1.464)
O7: at (1.149, 1.669, -0.676)
C8: at (1.546, 1.172, 0.487)
C9: at (2.646, 0.182, 0.424)
C10: at (2.885, -0.774, 1.562)
O11: at (2.292, -1.289, 0.361)
C12: at (-1.841, 1.093, -0.698)
C13: at (-3.038, 0.625, -0.179)
H14: at (-2.325, -2.614, 0.281)
H15: at (-0.134, -1.856, -0.673)
H16: at (1.160, -0.171, -1.666)
H17: at (0.371, 1.110, -2.526)
H18: at (0.646, 0.683, 1.156)
H19: at (1.883, 2.031, 1.061)
H20: at (3.505, 0.452, -0.211)
H21: at (3.890, -1.148, 1.707)
H22: at (2.166, -0.774, 2.349)
H23: at (-1.746, 2.101, -1.040)
H24: at (-3.881, 1.229, -0.006)

Relaxed:
F1: at (-4.363, -1.113, 0.732)
C2: at (-3.201, -0.701, 0.198)
C3: at (-2.184, -1.617, 0.023)
C4: at (-0.984, -1.176, -0.529)
C5: at (-0.817, 0.153, -0.907)
C6: at (0.477, 0.634, -1.504)
O7: at (1.112, 1.635, -0.714)
C8: at (1.537, 1.171, 0.550)
C9: at (2.663, 0.187, 0.465)
C10: at (2.887, -0.776, 1.540)
O11: at (2.300, -1.194, 0.307)
C12: at (-1.868, 1.051, -0.711)
C13: at (-3.069, 0.633, -0.155)
H14: at (-2.330, -2.645, 0.319)
H15: at (-0.162, -1.868, -0.652)
H16: at (1.148, -0.213, -1.666)
H17: at (0.297, 1.117, -2.463)
H18: at (0.709, 0.715, 1.104)
H19: at (1.872, 2.057, 1.089)
H20: at (3.510, 0.485, -0.145)
H21: at (3.885, -1.151, 1.721)
H22: at (2.214, -0.782, 2.389)
H23: at (-1.739, 2.087, -0.992)
H24: at (-3.892, 1.312, 0.002)

## N[C@](O)(CCF)c1ccco1

2.294 eV higher:
N1: at (-0.459, -0.353, -1.695)
C2: at (0.240, -0.382, -0.476)
O3: at (1.675, -0.347, -0.758)
C4: at (-0.155, -1.442, 0.433)
C5: at (0.386, -2.850, 0.012)
F6: at (-0.353, -3.253, -1.105)
C7: at (-0.099, 1.099, 0.111)
C8: at (-1.025, 1.930, -0.092)
C9: at (-0.775, 2.963, 0.848)
C10: at (0.331, 2.595, 1.548)
O11: at (0.721, 1.348, 1.041)
H12: at (-0.088, 0.175, -2.547)
H13: at (-0.437, -1.377, -2.130)
H14: at (2.104, 0.027, -0.104)
H15: at (0.265, -1.259, 1.371)
H16: at (-1.198, -1.431, 0.477)
H17: at (1.349, -2.883, -0.201)
H18: at (0.128, -3.528, 0.810)
H19: at (-1.882, 1.919, -0.846)
H20: at (-1.376, 3.904, 0.975)
H21: at (0.766, 3.114, 2.371)

Relaxed:
N1: at (-0.481, -0.420, -1.761)
C2: at (0.241, -0.316, -0.532)
O3: at (1.655, -0.383, -0.775)
C4: at (-0.163, -1.449, 0.423)
C5: at (0.323, -2.816, 0.010)
F6: at (-0.341, -3.249, -1.142)
C7: at (-0.083, 1.010, 0.087)
C8: at (-1.061, 1.925, -0.113)
C9: at (-0.822, 2.978, 0.832)
C10: at (0.279, 2.618, 1.531)
O11: at (0.747, 1.413, 1.094)
H12: at (-0.084, 0.216, -2.439)
H13: at (-0.426, -1.362, -2.125)
H14: at (2.105, 0.072, -0.058)
H15: at (0.271, -1.233, 1.402)
H16: at (-1.247, -1.451, 0.532)
H17: at (1.386, -2.806, -0.215)
H18: at (0.112, -3.548, 0.788)
H19: at (-1.850, 1.848, -0.839)
H20: at (-1.394, 3.878, 0.969)
H21: at (0.833, 3.075, 2.328)

## CO[C@H](O)[C@H](C)O

0.990 eV higher:
C1: at (-1.485, 2.007, -0.610)
O2: at (-0.309, 1.395, -0.448)
C3: at (-0.376, -0.037, -0.054)
O4: at (-0.853, -0.076, 1.256)
C5: at (0.897, -0.622, -0.205)
C6: at (1.085, -2.062, 0.176)
O7: at (1.919, 0.058, 0.674)
H8: at (-2.235, 1.459, -1.255)
H9: at (-2.043, 2.033, 0.383)
H10: at (-1.347, 3.039, -0.890)
H11: at (-1.072, -0.583, -0.690)
H12: at (-0.119, 0.119, 1.810)
H13: at (1.306, -0.485, -1.194)
H14: at (2.081, -2.372, 0.049)
H15: at (0.633, -2.223, 1.195)
H16: at (0.317, -2.618, -0.500)
H17: at (1.801, 1.008, 0.461)

Relaxed:
C1: at (-1.540, 1.998, -0.576)
O2: at (-0.297, 1.320, -0.506)
C3: at (-0.422, -0.011, -0.071)
O4: at (-0.902, -0.091, 1.238)
C5: at (0.975, -0.603, -0.191)
C6: at (1.014, -2.073, 0.144)
O7: at (1.824, 0.076, 0.726)
H8: at (-2.205, 1.503, -1.287)
H9: at (-2.023, 2.036, 0.399)
H10: at (-1.330, 3.005, -0.923)
H11: at (-1.144, -0.543, -0.697)
H12: at (-0.156, 0.134, 1.807)
H13: at (1.318, -0.436, -1.216)
H14: at (2.031, -2.448, 0.046)
H15: at (0.674, -2.239, 1.164)
H16: at (0.370, -2.632, -0.533)
H17: at (1.811, 1.005, 0.477)

## CN(C)CC(=O)CC1CCC1

4.878 eV higher:
C1: at (2.859, 1.434, -1.793)
N2: at (1.880, 0.807, -1.056)
C3: at (2.628, -0.319, -0.015)
C4: at (1.022, 0.060, -1.860)
C5: at (-0.122, -0.661, -1.181)
O6: at (-0.536, -1.720, -1.426)
C7: at (-0.895, 0.405, -0.355)
C8: at (-2.061, -0.174, 0.387)
C9: at (-2.681, 0.498, 1.562)
C10: at (-2.763, -0.696, 2.457)
C11: at (-1.551, -1.300, 1.693)
H12: at (2.375, 2.158, -2.482)
H13: at (3.518, 2.064, -1.212)
H14: at (3.728, 0.798, -2.487)
H15: at (3.212, -0.880, -0.691)
H16: at (1.793, -0.734, 0.497)
H17: at (3.150, 0.323, 0.467)
H18: at (1.602, -0.808, -2.474)
H19: at (0.667, 0.659, -2.713)
H20: at (-1.274, 1.147, -0.790)
H21: at (-0.202, 0.908, 0.314)
H22: at (-2.559, -0.835, -0.063)
H23: at (-2.024, 1.252, 2.007)
H24: at (-3.662, 0.957, 1.376)
H25: at (-2.539, -0.521, 3.723)
H26: at (-3.590, -1.318, 2.392)
H27: at (-1.383, -2.316, 1.396)
H28: at (-0.618, -0.995, 2.121)

Relaxed:
C1: at (2.956, 1.422, -1.832)
N2: at (1.949, 0.719, -1.056)
C3: at (2.584, -0.216, -0.141)
C4: at (1.037, 0.011, -1.936)
C5: at (-0.165, -0.553, -1.193)
O6: at (-0.530, -1.691, -1.389)
C7: at (-0.892, 0.382, -0.256)
C8: at (-1.960, -0.302, 0.559)
C9: at (-2.717, 0.525, 1.622)
C10: at (-2.708, -0.725, 2.529)
C11: at (-1.529, -1.263, 1.687)
H12: at (2.475, 2.155, -2.479)
H13: at (3.631, 1.946, -1.159)
H14: at (3.552, 0.741, -2.458)
H15: at (3.173, -0.978, -0.672)
H16: at (1.829, -0.728, 0.456)
H17: at (3.244, 0.327, 0.534)
H18: at (1.519, -0.821, -2.469)
H19: at (0.658, 0.718, -2.680)
H20: at (-1.314, 1.185, -0.872)
H21: at (-0.152, 0.871, 0.383)
H22: at (-2.667, -0.810, -0.097)
H23: at (-2.076, 1.308, 2.028)
H24: at (-3.677, 0.958, 1.346)
H25: at (-2.552, -0.581, 3.596)
H26: at (-3.603, -1.326, 2.379)
H27: at (-1.490, -2.326, 1.462)
H28: at (-0.573, -0.950, 2.112)

## N[C@H](C(=O)NCc1ccc(Cl)cc1)C(F)F

Relaxed:
N1: at (1.409, -0.852, 2.646)
C2: at (1.406, -1.903, 1.644)
C3: at (1.230, -1.363, 0.225)
O4: at (0.944, -2.116, -0.696)
N5: at (1.446, -0.044, 0.096)
C6: at (1.291, 0.641, -1.174)
C7: at (-0.085, 1.232, -1.346)
C8: at (-1.191, 0.393, -1.495)
C9: at (-2.467, 0.922, -1.626)
C10: at (-2.635, 2.301, -1.611)
Cl11: at (-4.225, 2.966, -1.776)
C12: at (-1.552, 3.154, -1.470)
C13: at (-0.278, 2.610, -1.336)
C14: at (0.349, -2.967, 1.885)
F15: at (0.612, -3.599, 3.060)
F16: at (-0.863, -2.363, 2.028)
H17: at (0.456, -0.604, 2.885)
H18: at (1.848, -1.180, 3.496)
H19: at (2.373, -2.409, 1.658)
H20: at (1.618, 0.463, 0.950)
H21: at (1.486, -0.095, -1.953)
H22: at (2.047, 1.421, -1.239)
H23: at (-1.045, -0.680, -1.506)
H24: at (-3.325, 0.277, -1.743)
H25: at (-1.704, 4.224, -1.463)
H26: at (0.572, 3.271, -1.225)
H27: at (0.280, -3.699, 1.089)

0.448 eV higher:
N1: at (1.408, -0.849, 2.660)
C2: at (1.445, -1.894, 1.641)
C3: at (1.225, -1.373, 0.262)
O4: at (0.927, -2.098, -0.724)
N5: at (1.440, -0.055, 0.107)
C6: at (1.291, 0.626, -1.146)
C7: at (-0.063, 1.228, -1.356)
C8: at (-1.177, 0.382, -1.529)
C9: at (-2.468, 0.926, -1.644)
C10: at (-2.627, 2.255, -1.583)
Cl11: at (-4.234, 2.969, -1.778)
C12: at (-1.584, 3.165, -1.470)
C13: at (-0.287, 2.572, -1.303)
C14: at (0.311, -2.954, 1.870)
F15: at (0.617, -3.632, 3.021)
F16: at (-0.867, -2.369, 1.991)
H17: at (0.460, -0.591, 2.880)
H18: at (1.848, -1.187, 3.510)
H19: at (2.406, -2.402, 1.668)
H20: at (1.588, 0.450, 0.969)
H21: at (1.524, -0.089, -1.968)
H22: at (2.038, 1.395, -1.223)
H23: at (-1.041, -0.717, -1.500)
H24: at (-3.318, 0.288, -1.737)
H25: at (-1.723, 4.229, -1.455)
H26: at (0.568, 3.250, -1.215)
H27: at (0.302, -3.713, 1.090)